**Calculated isomers (gas phase, 298.15 K, ±0.2 kcal/mol)**

**C7H5ClN4O4S**

| isomer | ΔH relative to the lowest isomer listed (kcal/mol) |
| --- | --- |
| O=C(c1ncn[nH]1)[C@@]12O[C@@H]1C[C@](Cl)([N+](=O)[O-])S2 | 0.0 |
| O=C(c1ncn[nH]1)[C@@]12O[C@@H]1C[C@@](Cl)([N+](=O)[O-])S2 | 0.5 |

**C7H11BO2S**

| isomer | ΔH relative to the lowest isomer listed (kcal/mol) |
| --- | --- |
| C=C/C=C/S[C@@H](C=C)B(O)O | 0.1 |
| C=C/C=C\S[C@@H](C=C)B(O)O | 0.0 |

**C11H16O**

| isomer | ΔH relative to the lowest isomer listed (kcal/mol) |
| --- | --- |
| C#CC[C@@H]1CC[C@@H](C(C)C)C1=O | 0.0 |
| C#CC[C@@H]1CC[C@H](C(C)C)C1=O | 0.7 |